**(CaS)8 clusters by shape (from a machine-learned potential, ±1.7 kJ/mol), calculated**

shape,neighbours per atom,length × width × height (Å),energy above the lowest (kJ/mol)
stack of 2 rings of 8 atoms,3.0,6.5 × 6.5 × 2.9,202
hollow cage,3.0,7.1 × 4.8 × 4.8,144
block of 2 × 2 × 4 atoms,3.5,8.1 × 3.0 × 3.0,0

Lowest (Å):
16
Ca8S8
Ca      0.187      0.188      0.326
S      -0.049     -0.050      2.955
Ca      0.115      0.117      5.655
S       0.036      0.031      8.357
S       0.003      2.810      0.205
Ca      0.105      2.727      2.906
S      -0.043      2.893      5.607
Ca      0.212      2.654      8.235
S       2.810      0.025      0.199
Ca      2.727      0.114      2.900
S       2.892     -0.043      5.600
Ca      2.658      0.202      8.229
Ca      2.627      2.647      0.314
S       2.882      2.891      2.940
Ca      2.735      2.734      5.642
S       2.835      2.825      8.343